# Enthalpies of isomers, calculated (gas phase, 298.15 K)

## C11H16N4OS (±1.1 kJ/mol)

{"isomer": "C[C@@H](C#C[C@H]1C[C@H]1N)Sc1nc(N(C)C)no1", "relative_enthalpy_kj_per_mol": 0.0}
{"isomer": "C[C@@H](C#C[C@H]1C[C@@H]1N)Sc1nc(N(C)C)no1", "relative_enthalpy_kj_per_mol": 3.2}
{"isomer": "C[C@@H](C#C[C@@H]1C[C@H]1N)Sc1nc(N(C)C)no1", "relative_enthalpy_kj_per_mol": 3.3}
{"isomer": "C[C@@H](C#C[C@@H]1C[C@@H]1N)Sc1nc(N(C)C)no1", "relative_enthalpy_kj_per_mol": 4.5}

## C11H8N2O2S (±3 kJ/mol)

{"isomer": "N#Cc1ccc([C@@H]2C(=O)NC(=O)[C@H]2S)cc1", "relative_enthalpy_kj_per_mol": 0.0}
{"isomer": "O=C(c1cc2c(cn1)OCS2)c1ccc[nH]1", "relative_enthalpy_kj_per_mol": 115.8}
{"isomer": "CS(=O)(=O)c1ccc2ccc(C#N)nc2c1", "relative_enthalpy_kj_per_mol": 118.1}
{"isomer": "O=C(O)c1ccccc1Sc1ccnnc1", "relative_enthalpy_kj_per_mol": 142.0}
{"isomer": "c1cc(OCc2conn2)c2cscc2c1", "relative_enthalpy_kj_per_mol": 306.8}
{"isomer": "C[S@@](=O)c1cc(-c2ccc(C#N)cc2)no1", "relative_enthalpy_kj_per_mol": 313.1}
{"isomer": "O=[N+]([O-])c1ccc(-c2cccnc2S)cc1", "relative_enthalpy_kj_per_mol": 317.5}
{"isomer": "C#CCS(=O)(=O)c1cccc2ccnnc12", "relative_enthalpy_kj_per_mol": 384.7}

## C13H14O4 (±1.1 kJ/mol)

{"isomer": "COC(=O)[C@@H]1CC[C@@H](Oc2ccccc2)C1=O", "relative_enthalpy_kj_per_mol": 0.0}
{"isomer": "COC(=O)[C@@H]1CC[C@H](Oc2ccccc2)C1=O", "relative_enthalpy_kj_per_mol": 2.7}

## C6H8N2O2 (±1.9 kJ/mol)

{"isomer": "N#CN1CC[C@@H](O)CC1=O", "relative_enthalpy_kj_per_mol": 0.0}
{"isomer": "N#C[C@@H]1C(=O)N[C@@H]1CCO", "relative_enthalpy_kj_per_mol": 39.0}
{"isomer": "CO[C@@H]1CC(=O)N(C#N)C1", "relative_enthalpy_kj_per_mol": 48.5}
{"isomer": "COC[C@@H]1C(=O)N[C@H]1C#N", "relative_enthalpy_kj_per_mol": 90.1}
{"isomer": "N#C[C@@H]1CCN(O)C(=O)C1", "relative_enthalpy_kj_per_mol": 90.6}

## C8H9BrN2O (±2 kJ/mol)

{"isomer": "CC(=O)Nc1cc(N)cc(Br)c1", "relative_enthalpy_kj_per_mol": 0.0}
{"isomer": "CNc1ccc(Br)cc1C(N)=O", "relative_enthalpy_kj_per_mol": 6.2}
{"isomer": "CN(C)c1cc(Br)nc(C=O)c1", "relative_enthalpy_kj_per_mol": 122.6}

## C7H13NO (±1.7 kJ/mol)

{"isomer": "CNC(=O)CC1CCC1", "relative_enthalpy_kj_per_mol": 0.0}
{"isomer": "CN(C)[C@@H]1CCCC1=O", "relative_enthalpy_kj_per_mol": 19.0}
{"isomer": "CN(C)C(=O)CC1CC1", "relative_enthalpy_kj_per_mol": 41.3}
{"isomer": "C1CC[C@@H]2CO[C@@H]2NC1", "relative_enthalpy_kj_per_mol": 78.6}
{"isomer": "C=C[C@@H]1CN(C)CCO1", "relative_enthalpy_kj_per_mol": 92.6}
{"isomer": "N[C@@H](O)/C=C/C1CCC1", "relative_enthalpy_kj_per_mol": 94.7}

## C12H21FN4O2S2 (±1.3 kJ/mol)

{"isomer": "O=C(CNN[C@@H]1[C@@H](F)CSN1CCO)N1CS[C@H]2CC[C@H]21", "relative_enthalpy_kj_per_mol": 0.0}
{"isomer": "O=C(CNN[C@@H]1[C@H](F)CSN1CCO)N1CS[C@@H]2CC[C@@H]21", "relative_enthalpy_kj_per_mol": 6.0}
{"isomer": "O=C(CNN[C@@H]1[C@@H](F)CSN1CCO)N1CS[C@H]2CC[C@@H]21", "relative_enthalpy_kj_per_mol": 86.8}
{"isomer": "O=C(CNN[C@@H]1[C@H](F)CSN1CCO)N1CS[C@@H]2CC[C@H]21", "relative_enthalpy_kj_per_mol": 108.1}

## C16H29N5O3 (±1.4 kJ/mol)

{"isomer": "C[C@@H](O)N1C[C@@H](O)[C@@H]2[C@@](C)(CC[C@@]2(CCO)N(C)c2c[nH]nn2)C1", "relative_enthalpy_kj_per_mol": 0.0}
{"isomer": "C[C@@H](O)N1C[C@@H](O)[C@H]2[C@@](C)(CC[C@]2(CCO)N(C)c2c[nH]nn2)C1", "relative_enthalpy_kj_per_mol": 5.6}
{"isomer": "C[C@@H](O)N1C[C@@H](O)[C@@H]2[C@@](C)(CC[C@]2(CCO)N(C)c2c[nH]nn2)C1", "relative_enthalpy_kj_per_mol": 13.8}
{"isomer": "C[C@@H](O)N1C[C@@H](O)[C@@H]2[C@](C)(CC[C@]2(CCO)N(C)c2c[nH]nn2)C1", "relative_enthalpy_kj_per_mol": 35.5}